Electron affinities of radicals (calculated, isolated molecules, 298.15 K, machine-learned potential, ±0.5 kcal/mol):

radical	anion	electron affinity (kcal/mol)
C=CS(=O)(=O)[CH]CN	C=CS(=O)(=O)[CH-]CN	53.3
C=CS(=O)(=O)CC[NH]	C=CS(=O)(=O)CC[NH-]	34.7